Calculated bonds broken and formed (gas phase, 298.15 K, bond dissociation enthalpies in kJ/mol, ±2 kJ/mol)

CN(C)c1cccc(CCO)c1 + hydrogen peroxide, OO → OCO + CN(C)c1cccc(CO)c1: ΔH -226.8 kJ/mol
  broken: C-C in CN(C)c1cccc(CCO)c1 319.3, O-O in hydrogen peroxide, OO 209.5
  formed: C-O in OCO 412.8, C-O in CN(C)c1cccc(CO)c1 342.8